Heats of reaction (calculated, gas phase, 298.15 K, ±3 kJ/mol)

reaction,type,reaction enthalpy (kJ/mol),Gibbs energy of reaction (kJ/mol)
N#Cc1ccc(-c2ccc(C(F)F)s2)cc1 + chlorine (ClCl) -> N#Cc1ccc(-c2ccc(C(F)F)s2)cc1Cl + hydrogen chloride (Cl),chlorination of the aromatic ring,-113,-110
N#Cc1ccc(-c2ccc(C(F)F)s2)cc1 + chlorine (ClCl) -> N#Cc1ccc(-c2sc(C(F)F)cc2Cl)cc1 + hydrogen chloride (Cl),chlorination of the aromatic ring,-110,-107
CC(=O)c1cnc(C2CC2)cn1 + hydrogen ([H][H]) -> CC(O)c1cnc(C2CC2)cn1,hydrogenation of the C=O bond,-58,-20
CC(=O)c1cnc(C2CC2)cn1 + hydrogen ([H][H]) -> CCCc1cnc(C(C)=O)cn1,opening of the three-membered ring with hydrogen,-142,-110
CC(OC(F)(F)F)c1cnnnc1NO + methane (C) -> CCOC(F)(F)F + Cc1cnnnc1NO,exchange of groups with methane,11,-3
CC(OC(F)(F)F)c1cnnnc1NO + nitric acid (O[N+](=O)[O-]) -> CC(OC(F)(F)F)c1c(NO)nnnc1[N+](=O)[O-] + water (O),nitration of the aromatic ring with nitric acid,-97,-90
ClC1CCCC1C1CC1 + chlorine (ClCl) -> ClC1CCC(Cl)C1C1CC1 + hydrogen chloride (Cl),chlorination of a saturated carbon,-129,-125
ClC1CCCC1C1CC1 + chlorine (ClCl) -> ClC1CCC(C2CC2)C1Cl + hydrogen chloride (Cl),chlorination of a saturated carbon,-127,-124